Geometry and vibrations, computed (gas phase, Å, at the energy minimum):

O=S(=O)(N[C@@]12CCCC[C@@H]1[C@H](B(O)O)SCCC2)c1ncon1, C12H20BN3O5S2:

43
O=S(=O)(N[C@@]12CCCC[C@@H]1[C@H](B(O)O)SCCC2)c1ncon1
N -0.51 -1.44 -2.81
O -1.59 -2.05 -3.44
C -0.87 -0.37 1.45
H -0.76 2.40 0.70
H 1.31 2.29 2.04
H 2.48 1.78 -1.11
O -3.05 -1.45 2.33
S -0.97 0.68 2.93
H 2.33 -0.29 -1.65
O 0.96 -2.57 0.30
H -3.47 -2.00 0.06
S 1.37 -2.14 -0.99
H -1.25 3.26 -1.48
C -0.41 0.34 0.16
C 1.43 1.80 -0.78
H -0.76 -0.29 -0.66
H 2.65 1.54 2.89
H -2.70 -1.10 3.15
H 1.09 -0.24 3.73
H -0.17 -1.18 1.69
O -2.64 -1.51 0.02
H 3.02 0.56 0.88
C -1.65 -3.29 -2.94
H -2.43 -3.93 -3.30
C -1.13 1.68 -0.03
O 2.44 -2.75 -1.69
B -2.26 -1.12 1.27
H -1.64 1.68 -2.12
H 1.97 -0.65 1.58
H 0.80 2.91 -2.51
H 0.54 1.18 -2.63
N 1.63 -0.56 -0.99
C 2.00 0.38 1.22
C -0.06 -2.37 -2.02
C 1.13 0.49 -0.05
C 0.76 0.75 3.43
C 1.70 1.33 2.39
C 0.49 2.04 -1.95
N -0.74 -3.56 -2.06
H 0.75 1.38 4.33
H 1.36 2.62 -0.07
C -0.96 2.21 -1.45
H -2.19 1.54 0.20

Harmonic vibrations (cm^-1): 21, 42, 51, 57, 72, 76, 100, 114, 138, 154, 162, 178, 189, 199, 216, 236, 247, 268, 306, 325, 336, 354, 354, 384, 404, 421, 425, 451, 461, 498, 514, 546, 565, 595, 610, 625, 643, 661, 665, 696, 721, 744, 757, 778, 830, 852, 859, 897, 909, 910, 913, 917, 950, 971, 976, 984, 992, 1023, 1036, 1050, 1056, 1062, 1075, 1090, 1116, 1120, 1138, 1143, 1146, 1166, 1191, 1202, 1216, 1229, 1252, 1265, 1280, 1284, 1300, 1315, 1329, 1331, 1335, 1362, 1366, 1375, 1381, 1384, 1388, 1397, 1404, 1416, 1424, 1451, 1468, 1475, 1484, 1488, 1495, 1502, 1512, 1519, 1572, 3024, 3028, 3038, 3039, 3040, 3046, 3055, 3056, 3073, 3078, 3087, 3088, 3089, 3099, 3100, 3108, 3277, 3603, 3782, 3845
Zero-point energy: 216.6 kcal/mol
Entropy at 298.15 K (vibrations below 60 cm^-1 counted as 60): 641.8 J/(mol K)
Rotational constants (GHz): 0.318, 0.208, 0.185

O=S(=O)(N[C@@]12CCCC[C@H]1[C@@H](B(O)O)SCCC2)c1ncon1, C12H20BN3O5S2:

43
O=S(=O)(N[C@@]12CCCC[C@H]1[C@@H](B(O)O)SCCC2)c1ncon1
C 1.76 -2.29 -1.10
C 0.16 -1.54 0.78
H -1.85 -0.70 2.34
H 2.12 -0.40 -3.25
O 0.66 1.94 -1.71
H -4.26 1.29 -0.59
O 2.08 0.51 -2.91
H -1.90 1.66 -1.14
H -0.74 -0.32 -3.07
S 0.52 -2.09 -2.41
C 2.06 1.12 2.01
H -4.07 0.16 1.65
C -3.56 0.48 -0.43
S 0.32 1.45 2.13
H -0.29 -2.50 0.52
H -4.06 -0.45 -0.72
C -0.19 -0.44 -2.13
H -1.80 -1.38 -1.15
O -0.16 0.67 3.22
H 1.70 -3.35 -0.82
N -0.29 0.91 0.76
O 0.24 2.87 2.11
H -2.82 1.36 1.40
H -0.10 1.53 -0.02
H 2.31 -1.68 0.85
H -2.61 0.63 -2.36
N 2.69 0.32 2.82
H 1.73 -0.37 -0.14
C -1.28 -0.43 -1.03
C -2.32 0.67 -1.30
O 4.00 0.36 2.34
C -2.12 -0.67 1.29
C -3.19 0.39 1.05
N 2.83 1.69 1.02
H 2.75 -2.11 -1.51
C -0.85 -0.43 0.45
H 4.92 1.34 0.78
H -2.51 -1.65 1.01
B 0.91 0.70 -2.24
C 1.54 -1.41 0.12
H 1.41 2.54 -1.80
C 3.99 1.18 1.29
H 0.28 -1.54 1.87

Harmonic vibrations (cm^-1): 20, 46, 63, 78, 83, 100, 110, 121, 156, 165, 174, 179, 204, 246, 258, 262, 268, 286, 303, 337, 342, 362, 377, 384, 413, 434, 466, 472, 490, 506, 517, 564, 564, 584, 595, 623, 646, 674, 685, 698, 722, 744, 761, 808, 837, 851, 865, 879, 889, 902, 914, 932, 957, 967, 973, 985, 986, 1027, 1032, 1046, 1050, 1058, 1094, 1102, 1111, 1112, 1134, 1142, 1157, 1173, 1184, 1203, 1210, 1218, 1248, 1268, 1278, 1281, 1304, 1314, 1324, 1333, 1338, 1364, 1371, 1374, 1385, 1389, 1399, 1402, 1411, 1421, 1432, 1482, 1483, 1491, 1493, 1495, 1500, 1506, 1512, 1517, 1576, 2981, 3018, 3018, 3031, 3036, 3037, 3040, 3045, 3050, 3076, 3078, 3086, 3087, 3093, 3101, 3120, 3276, 3487, 3755, 3836
Zero-point energy: 217.0 kcal/mol
Entropy at 298.15 K (vibrations below 60 cm^-1 counted as 60): 624.1 J/(mol K)
Rotational constants (GHz): 0.298, 0.242, 0.179

C=Cc1cccc(NC[N+](=O)[O-])c1, C9H10N2O2:

23
C=Cc1cccc(NC[N+](=O)[O-])c1
C -0.39 -0.26 2.45
C 1.76 -1.23 1.71
H 3.47 -2.29 1.12
C -1.80 0.99 0.95
H -2.09 1.49 -1.54
N -1.11 1.43 -1.32
C 2.61 -1.72 0.81
H 1.04 -0.04 -0.61
C 0.55 -0.45 1.43
H -0.21 -0.69 3.43
C -0.86 0.82 -0.08
N -0.33 -0.30 -2.89
C -1.56 0.44 2.20
C -0.28 1.16 -2.42
H 2.47 -1.58 -0.26
H -2.29 0.58 2.98
C 0.30 0.10 0.17
O -1.39 -0.89 -2.77
O 0.69 -0.75 -3.38
H 0.76 1.34 -2.21
H -0.60 1.73 -3.29
H 1.94 -1.44 2.76
H -2.70 1.55 0.75

Harmonic vibrations (cm^-1): 37, 45, 56, 65, 165, 181, 214, 292, 315, 398, 424, 455, 491, 510, 544, 563, 572, 619, 674, 722, 729, 748, 803, 877, 880, 900, 925, 932, 986, 1012, 1016, 1054, 1096, 1110, 1174, 1188, 1228, 1267, 1309, 1314, 1339, 1354, 1362, 1403, 1462, 1481, 1493, 1512, 1558, 1624, 1638, 1660, 1683, 3110, 3152, 3160, 3177, 3178, 3186, 3198, 3205, 3245, 3618
Zero-point energy: 113.9 kcal/mol
Entropy at 298.15 K (vibrations below 60 cm^-1 counted as 60): 455.8 J/(mol K)
Rotational constants (GHz): 1.113, 0.616, 0.439

C[Si](C)(C)[C@@H](O)[C@@H](O)CC=O, C7H16O3Si:

27
C[Si](C)(C)[C@@H](O)[C@@H](O)CC=O
C -1.25 -1.60 -2.36
H 1.14 1.52 -1.58
H -0.87 -1.79 0.62
H -1.63 1.81 -0.27
H -0.47 -2.35 -2.53
H 0.57 0.87 -3.12
H 0.85 1.60 0.67
C 0.10 -0.21 1.60
Si -0.61 -0.24 -1.26
H -0.86 0.27 1.84
H 0.58 -0.58 3.44
C 0.83 0.60 -2.09
O 1.13 -1.78 0.09
H -2.38 1.40 -1.81
C -0.08 -1.07 0.36
C -1.98 0.98 -0.88
C 1.47 1.64 2.67
H 2.16 2.49 2.56
O 1.01 1.38 3.77
H 1.69 -0.07 -2.12
H 1.37 -2.23 0.91
H 2.09 0.43 1.06
H -2.81 0.50 -0.36
C 1.16 0.87 1.42
H -1.55 -1.22 -3.34
O 0.47 -1.11 2.64
H -2.10 -2.11 -1.92

Harmonic vibrations (cm^-1): 36, 66, 81, 108, 132, 148, 153, 165, 171, 178, 196, 209, 221, 237, 274, 322, 372, 417, 469, 572, 608, 622, 664, 680, 702, 709, 754, 765, 781, 790, 862, 866, 872, 890, 964, 977, 1080, 1094, 1114, 1199, 1238, 1253, 1288, 1290, 1296, 1316, 1347, 1386, 1402, 1422, 1431, 1451, 1459, 1461, 1463, 1471, 1471, 1479, 1766, 2947, 2968, 3013, 3025, 3029, 3031, 3034, 3075, 3106, 3108, 3111, 3112, 3118, 3123, 3771, 3783
Zero-point energy: 140.9 kcal/mol
Entropy at 298.15 K (vibrations below 60 cm^-1 counted as 60): 512.3 J/(mol K)
Rotational constants (GHz): 1.543, 0.542, 0.498

C[Si](C)(C)[C@@H](O)[C@H](O)CC=O, C7H16O3Si:

27
C[Si](C)(C)[C@@H](O)[C@H](O)CC=O
H 2.72 0.65 2.78
H 1.26 0.30 -1.73
H 1.46 1.86 2.56
H -1.12 1.16 -2.65
H -0.20 1.79 0.15
O -3.28 -0.95 -2.26
H 2.73 -1.92 1.13
C -1.12 0.11 -0.77
C -0.18 -0.92 2.27
C 2.08 1.13 2.04
H -1.81 -0.04 0.07
H 2.72 1.68 1.34
H -3.62 0.82 -3.15
C 2.17 -1.41 0.35
H 1.59 -2.14 -0.20
C 0.12 0.82 -0.25
O -0.68 -1.14 -1.27
C -3.00 0.21 -2.47
Si 1.05 -0.12 1.12
H 2.89 -0.95 -0.33
H -0.88 -0.19 2.68
H -0.76 -1.69 1.75
H -1.47 -1.59 -1.61
O 1.01 1.14 -1.33
H 0.33 -1.40 3.11
H -2.18 1.87 -1.46
C -1.83 0.92 -1.85

Harmonic vibrations (cm^-1): 41, 69, 76, 96, 148, 154, 158, 162, 172, 182, 200, 202, 216, 250, 270, 296, 344, 407, 435, 588, 613, 624, 674, 682, 702, 708, 748, 765, 786, 800, 865, 867, 875, 883, 954, 979, 1052, 1102, 1126, 1190, 1226, 1237, 1283, 1286, 1292, 1304, 1346, 1386, 1408, 1421, 1436, 1454, 1458, 1463, 1465, 1470, 1473, 1483, 1763, 2949, 3003, 3026, 3027, 3029, 3032, 3035, 3075, 3105, 3106, 3110, 3114, 3115, 3130, 3766, 3804
Zero-point energy: 140.9 kcal/mol
Entropy at 298.15 K (vibrations below 60 cm^-1 counted as 60): 513.3 J/(mol K)
Rotational constants (GHz): 1.700, 0.513, 0.481